Proton affinities of C=CCNC=CO (computed, gas phase, 298.15 K, from a machine-learned potential, ±0.4 kcal/mol):

ion formed,atom,proton affinity (kcal/mol)
C=CC[NH2+]C=CO,N,223.6